# Calculated tautomers (isolated molecules, 298.15 K, ±0.018 eV)

tautomer A	tautomer B	ΔH (A to B) (eV)	ΔG (A to B) (eV)	B at equilibrium (%)
C=C(O)c1cnc(S)[nH]1	CC(=O)c1c[nH]c(S)n1	-0.566	-0.591	>99
CC(O)=C1C=NC(S)=N1	CC(=O)c1c[nH]c(S)n1	-0.433	-0.488	>99
CC(=O)c1c[nH]c(=S)[nH]1	CC(=O)c1c[nH]c(S)n1	0.279	0.242	<1
C=C(O)C1C=NC(=S)N1	CC(=O)c1c[nH]c(S)n1	-1.100	-1.155	>99